Relaxed molecules: calculated positions (nm); atoms in no particular order

| atom | x (nm) | y (nm) | z (nm) |
| --- | --- | --- | --- |
| H1 | 0.1708 | -0.0117 | -0.0998 |
| H2 | -0.2795 | 0.0258 | -0.1876 |
| H3 | -0.0897 | -0.0722 | 0.0337 |
| C4 | -0.0785 | 0.1354 | -0.0313 |
| O5 | 0.1357 | -0.0427 | 0.1008 |
| C6 | 0.2257 | -0.1510 | 0.1083 |
| C7 | 0.0706 | 0.1578 | -0.0143 |
| H8 | 0.2694 | 0.0849 | 0.0110 |
| H9 | -0.2270 | -0.2426 | -0.0375 |
| C10 | -0.1335 | -0.0002 | -0.0347 |
| C11 | 0.1689 | 0.0441 | -0.0053 |
| H12 | -0.0210 | 0.1232 | 0.1823 |
| H13 | -0.1285 | 0.2065 | -0.0957 |
| C14 | -0.2783 | -0.1790 | -0.1119 |
| H15 | -0.0415 | 0.2941 | 0.1206 |
| C16 | -0.2319 | -0.0405 | -0.1165 |
| H17 | 0.2226 | -0.2114 | 0.0171 |
| H18 | 0.3281 | -0.1157 | 0.1233 |
| O19 | -0.3657 | -0.2248 | -0.1825 |
| C20 | -0.0218 | 0.1906 | 0.0980 |
| H21 | 0.1959 | -0.2121 | 0.1929 |
| H22 | 0.1089 | 0.2415 | -0.0709 |

Bonds of each atom but hydrogen, with their lengths:
C4: C7 0.1517, C10 0.1464, H13 0.1082, C20 0.1516
O5: C6 0.1410, C11 0.1410
C6: O5 0.1410, H17 0.1094, H18 0.1093, H21 0.1085
C7: C4 0.1517, C11 0.1506, C20 0.1491, H22 0.1081
C10: H3 0.1085, C4 0.1464, C16 0.1342
C11: H1 0.1098, O5 0.1410, C7 0.1506, H8 0.1097
C14: H9 0.1105, C16 0.1461, O19 0.1213
C16: H2 0.1082, C10 0.1342, C14 0.1461
O19: C14 0.1213
C20: C4 0.1516, C7 0.1491, H12 0.1079, H15 0.1078

Double bonds: C10=C16, C14=O19

C10=C16 E: C4 and C14 on opposite sides

SMILES: COC[C@@H]1C[C@@H]1/C=C/C=O

Atoms in the order of the SMILES: C6, O5, C11, C7, C20, C4, C10, C16, C14, O19

---

| atom | x (nm) | y (nm) | z (nm) |
| --- | --- | --- | --- |
| Cl1 | -0.1363 | -0.1824 | -0.2469 |
| O2 | -0.0357 | 0.2043 | 0.2441 |
| H3 | 0.0497 | 0.2254 | 0.0296 |
| O4 | -0.0690 | -0.0137 | 0.1993 |
| N5 | 0.0122 | -0.0822 | -0.0475 |
| C6 | 0.0447 | 0.0468 | -0.0660 |
| N7 | 0.0238 | 0.1292 | 0.0445 |
| S8 | 0.1066 | 0.1129 | -0.2036 |
| C9 | -0.0305 | 0.0959 | 0.1653 |
| H10 | -0.0747 | 0.1754 | 0.3273 |
| H11 | 0.0303 | -0.2766 | -0.1112 |
| H12 | -0.0329 | -0.1061 | 0.0401 |
| H13 | 0.0953 | -0.1515 | -0.2224 |
| C14 | 0.0167 | -0.1774 | -0.1526 |

Bonds of each atom but hydrogen, with their lengths:
Cl1: C14 0.1798
O2: C9 0.1341, H10 0.0963
O4: C9 0.1210
N5: C6 0.1343, H12 0.1014, C14 0.1419
C6: N5 0.1343, N7 0.1394, S8 0.1647
N7: H3 0.1007, C6 0.1394, C9 0.1366
S8: C6 0.1647
C9: O2 0.1341, O4 0.1210, N7 0.1366
C14: Cl1 0.1798, N5 0.1419, H11 0.1083, H13 0.1083

Double bonds: O4=C9, C6=S8

SMILES: O=C(O)NC(=S)NCCl

Atoms in the order of the SMILES: O4, C9, O2, N7, C6, S8, N5, C14, Cl1